Bond dissociation enthalpy by substituent (calculated, gas phase, 298.15 K, ±2 kJ/mol)

substituent     molecule                       product                                bond dissociation enthalpy (kJ/mol)
trimethylsilyl  CC(=O)OC(O)(C#N)C[Si](C)(C)C   CC(=O)OC([O])(C#N)C[Si](C)(C)C + [H]   464.0
methylthio      CSCC(O)(C#N)OC(C)=O            CSCC([O])(C#N)OC(C)=O + [H]            465.5
cyclobutyl      CC(=O)OC(O)(C#N)CC1CCC1        CC(=O)OC([O])(C#N)CC1CCC1 + [H]        466.7
4-chlorophenyl  CC(=O)OC(O)(C#N)Cc1ccc(Cl)cc1  CC(=O)OC([O])(C#N)Cc1ccc(Cl)cc1 + [H]  468.7
4-pyridyl       CC(=O)OC(O)(C#N)Cc1ccncc1      CC(=O)OC([O])(C#N)Cc1ccncc1 + [H]      470.5
H               CC(=O)OC(C)(O)C#N              CC(=O)OC(C)([O])C#N + [H]              470.8
propargyl       C#CCCC(O)(C#N)OC(C)=O          C#CCCC([O])(C#N)OC(C)=O + [H]          471.0

substituent                molecule                         product                                   bond dissociation enthalpy (kJ/mol)
2-hydroxyethyl             COP(=O)(OC)OCCCO                 [CH3] + COP([O])(=O)OCCCO                 380.5
chloromethyl               COP(=O)(OC)OCCCl                 [CH3] + COP([O])(=O)OCCCl                 380.8
allyl                      C=CCCOP(=O)(OC)OC                C=CCCOP([O])(=O)OC + [CH3]                382.7
4-(trifluoromethyl)phenyl  COP(=O)(OC)OCc1ccc(C(F)(F)F)cc1  [CH3] + COP([O])(=O)OCc1ccc(C(F)(F)F)cc1  383.1
2-oxopropyl                COP(=O)(OC)OCCC(C)=O             [CH3] + COP([O])(=O)OCCC(C)=O             383.8
benzyl                     COP(=O)(OC)OCCc1ccccc1           [CH3] + COP([O])(=O)OCCc1ccccc1           385.2
phenoxy                    COP(=O)(OC)OCOc1ccccc1           [CH3] + COP([O])(=O)OCOc1ccccc1           385.3
4-pyridyl                  COP(=O)(OC)OCc1ccncc1            [CH3] + COP([O])(=O)OCc1ccncc1            386.4

substituent      molecule                    product                              bond dissociation enthalpy (kJ/mol)
carboxy          O=C(O)CNC(=O)OCC1CC1        O=C(O)[CH]NC(=O)OCC1CC1 + [H]        346.7
methoxycarbonyl  COC(=O)CNC(=O)OCC1CC1       COC(=O)[CH]NC(=O)OCC1CC1 + [H]       350.4
carbamoyl        NC(=O)CNC(=O)OCC1CC1        NC(=O)[CH]NC(=O)OCC1CC1 + [H]        355.5
cyano            N#CCNC(=O)OCC1CC1           N#C[CH]NC(=O)OCC1CC1 + [H]           355.8
nitro            O=C(NC[N+](=O)[O-])OCC1CC1  O=C(N[CH][N+](=O)[O-])OCC1CC1 + [H]  369.8
dimethylamino    CN(C)CNC(=O)OCC1CC1         CN(C)[CH]NC(=O)OCC1CC1 + [H]         391.8
ethyl            CCCNC(=O)OCC1CC1            CC[CH]NC(=O)OCC1CC1 + [H]            394.0
acetoxy          CC(=O)OCNC(=O)OCC1CC1       CC(=O)O[CH]NC(=O)OCC1CC1 + [H]       413.9